Computed geometry and vibrations (gas phase, Å, at the energy minimum):

FCSCC(F)(F)F, C3H4F4S

12
FCSCC(F)(F)F
S -0.4598 0.2439 -1.4217
C 0.1606 -0.9643 -0.2395
H -0.0307 2.5419 -1.3863
H 0.2203 1.8385 0.2400
F -0.6606 0.1062 1.7035
F -0.1141 -1.9729 1.8490
F -1.9093 -1.4017 0.8055
F 1.7402 1.6415 -1.0483
H 1.1962 -0.7443 0.0094
C 0.3773 1.7035 -0.8259
H 0.1235 -1.9394 -0.7193
C -0.6436 -1.0529 1.0335

Vibrational wavenumbers, cm⁻¹: 50, 64, 128, 175, 247, 358, 370, 409, 537, 539, 648, 750, 794, 862, 868, 979, 1031, 1117, 1171, 1272, 1277, 1308, 1354, 1365, 1463, 1490, 3086, 3092, 3153, 3160
Zero-point energy: 2.053 eV
Entropy at 298.15 K (vibrations below 60 cm^-1 counted as 60): 384.3 J/(mol K)
Rotational constants (GHz): 3.059, 0.989, 0.903

COc1ccc(/N=C\C=C/F)cc1, C10H10FNO

23
COc1ccc(/N=C\C=C/F)cc1
C -1.1378 0.1751 -1.5898
C 2.7060 -0.4099 -1.1058
H -0.6625 0.5686 2.2220
C -2.8914 -0.3977 2.8113
C 0.2084 0.8332 0.2857
H 2.9429 1.1004 -2.6492
C -0.8049 0.4381 1.1605
C -2.1359 -0.2415 -0.7299
H -3.8130 -0.7780 3.2385
H -3.0585 -0.6595 -1.1064
H 2.0093 -0.9595 -0.4911
C -1.9761 -0.1114 0.6521
C 3.9802 -0.7956 -1.0774
H -2.0480 -0.9785 3.1894
C 0.0601 0.6955 -1.0893
O -3.0225 -0.5375 1.4114
H 4.3750 -1.6155 -0.4974
H -2.7645 0.6491 3.0935
H -1.2683 0.0981 -2.6599
C 2.2246 0.6767 -1.9550
H 1.1147 1.2716 0.6812
F 4.9255 -0.1728 -1.7924
N 1.0365 1.1509 -2.0017

Vibrational wavenumbers, cm⁻¹: 34, 48, 72, 109, 160, 183, 201, 264, 276, 357, 376, 414, 426, 501, 523, 594, 614, 649, 717, 734, 760, 808, 821, 839, 857, 937, 946, 969, 975, 1012, 1029, 1083, 1122, 1157, 1183, 1185, 1213, 1219, 1253, 1279, 1327, 1332, 1383, 1445, 1449, 1479, 1506, 1518, 1544, 1624, 1652, 1659, 1698, 3019, 3086, 3149, 3157, 3186, 3194, 3210, 3211, 3219, 3233
Zero-point energy: 4.908 eV
Entropy at 298.15 K (vibrations below 60 cm^-1 counted as 60): 455.5 J/(mol K)
Rotational constants (GHz): 2.033, 0.331, 0.302

C=CCN(C(N)=O)C(=O)O, C5H8N2O3

18
C=CCN(C(N)=O)C(=O)O
H 0.7772 -1.9940 -0.4192
O 0.6535 0.6401 3.0378
C 1.1634 0.3184 1.8685
N -1.7715 0.7604 -0.2709
C 0.0558 -1.3914 -2.3002
H -1.5178 0.1000 -0.9860
O -1.5342 1.1909 1.9321
C 0.8834 0.1980 -0.5665
C 0.5592 -1.1689 -1.0868
H -0.1504 -0.5728 -2.9796
H -0.2743 0.9572 2.8972
N 0.2944 0.4624 0.7488
O 2.2853 -0.0812 1.7133
H 0.5483 0.9679 -1.2604
C -1.0373 0.8136 0.8731
H -0.1371 -2.3921 -2.6569
H -2.7545 0.8977 -0.1139
H 1.9567 0.2938 -0.4303

Vibrational wavenumbers, cm⁻¹: 60, 87, 114, 121, 168, 306, 327, 377, 432, 458, 484, 523, 555, 588, 641, 720, 771, 791, 813, 901, 924, 950, 957, 1028, 1090, 1139, 1194, 1197, 1277, 1315, 1329, 1372, 1457, 1467, 1488, 1533, 1638, 1690, 1731, 1847, 3076, 3137, 3142, 3171, 3238, 3243, 3572, 3699
Zero-point energy: 3.852 eV
Entropy at 298.15 K (vibrations below 60 cm^-1 counted as 60): 407.2 J/(mol K)
Rotational constants (GHz): 1.861, 1.160, 0.756

C=CC(=C)c1ccc(/C=C/C)c(OC)n1, C13H15NO

30
C=CC(=C)c1ccc(/C=C/C)c(OC)n1
H -3.1299 1.6470 -2.4737
H 5.4499 -1.8347 -1.3037
C -2.1379 1.2495 -2.2871
H -4.0882 1.0949 3.3988
H 2.9715 -0.2954 -3.7182
H -1.3769 1.9728 -2.5731
C 2.2011 -0.0641 -2.9973
C -0.8931 0.2388 0.9821
N 0.0302 0.2186 -1.2550
C -3.4529 0.3589 3.8878
C 3.3849 -1.4164 -1.3259
H 0.4287 -0.4503 2.5123
H -2.7522 1.2646 1.4284
H 4.9483 -0.2649 -2.1460
C -0.9429 0.4757 -0.4129
C -2.2789 0.0107 3.0325
C 4.6639 -1.1598 -1.6094
H -1.9796 0.3328 -2.8502
H 1.3760 0.5648 -3.2952
C 2.2565 -0.5699 -1.7557
C 1.3441 -0.5710 0.5738
O -2.0934 0.9970 -0.8861
H -4.0532 -0.5257 4.1041
H -1.5987 -0.7405 3.4209
C 0.3002 -0.2835 1.4513
H -3.1311 0.7669 4.8471
C -2.0432 0.5530 1.8324
H 3.1395 -2.3009 -0.7486
C 1.1771 -0.3093 -0.7783
H 2.2802 -0.9596 0.9449

Vibrational wavenumbers, cm⁻¹: 43, 44, 77, 81, 114, 120, 153, 177, 188, 199, 236, 256, 285, 301, 345, 361, 393, 447, 478, 484, 532, 599, 647, 655, 718, 742, 760, 781, 819, 834, 857, 888, 935, 941, 955, 968, 975, 997, 1023, 1066, 1067, 1089, 1118, 1141, 1159, 1185, 1203, 1245, 1282, 1306, 1322, 1327, 1332, 1354, 1416, 1426, 1429, 1461, 1489, 1493, 1493, 1498, 1503, 1514, 1611, 1635, 1661, 1678, 1705, 3031, 3052, 3090, 3121, 3130, 3145, 3145, 3154, 3160, 3164, 3177, 3186, 3214, 3242, 3259
Zero-point energy: 6.750 eV
Entropy at 298.15 K (vibrations below 60 cm^-1 counted as 60): 517.9 J/(mol K)
Rotational constants (GHz): 1.099, 0.321, 0.251

CN(C)c1ccc(Oc2ccccc2)[nH]1, C12H14N2O

29
CN(C)c1ccc(Oc2ccccc2)[nH]1
C -0.6996 -1.9712 1.2536
C 1.0414 4.0129 -1.0047
N 1.4045 2.6737 -0.5807
H -1.0000 -3.3778 -1.7957
O -0.6547 -0.7746 1.9414
H 1.3874 1.8505 -2.5421
C -0.5962 -3.1183 2.0327
H 2.9545 2.4600 -1.9601
H 1.4583 0.4493 0.9161
N 0.5551 0.8131 0.6747
C -0.6341 0.3639 1.1955
C -0.8449 -2.0524 -0.1249
H -0.8122 -5.4355 -0.4339
C -1.0158 2.2629 0.0685
C -0.7812 -4.4652 0.0397
H -2.6701 1.1162 1.0889
H -1.5112 3.1095 -0.3718
H 0.3151 4.0069 -1.8289
H -0.5602 -5.2549 2.0259
H 2.3144 0.9383 -1.3377
H 0.6150 4.5575 -0.1660
C -1.6292 1.2233 0.8423
C -0.8845 -3.3096 -0.7231
H -0.4876 -3.0153 3.1024
C -0.6388 -4.3627 1.4210
C 0.3273 1.9854 -0.0070
H 1.9379 4.5288 -1.3420
H -0.9356 -1.1532 -0.7171
C 2.0449 1.9386 -1.6671

Vibrational wavenumbers, cm⁻¹: 26, 37, 41, 82, 144, 177, 222, 237, 273, 298, 300, 380, 390, 402, 419, 437, 507, 525, 568, 607, 623, 646, 702, 703, 746, 765, 769, 821, 838, 843, 909, 934, 980, 998, 1010, 1016, 1023, 1045, 1054, 1075, 1099, 1124, 1170, 1177, 1186, 1186, 1224, 1234, 1267, 1285, 1325, 1337, 1354, 1440, 1450, 1464, 1473, 1491, 1492, 1503, 1508, 1519, 1527, 1594, 1638, 1642, 1657, 2968, 2974, 3090, 3090, 3135, 3141, 3184, 3191, 3203, 3208, 3214, 3260, 3273, 3676
Zero-point energy: 6.543 eV
Entropy at 298.15 K (vibrations below 60 cm^-1 counted as 60): 484.3 J/(mol K)
Rotational constants (GHz): 1.501, 0.300, 0.276